# Computed conformers (isolated molecules, atoms numbered as in the SMILES, hydrogens last, from a machine-learned potential, ±0.1 kcal/mol)

## F[C@@H]1C=CCC[C@@H]1C1CCC1

conformer  shape             energy above the lowest (kcal/mol)
1          C6-C7-C8-C9 173°  0.00
2          C6-C7-C8-C9 163°  1.15
3          C6-C7-C8-C9 171°  1.36
4          C6-C7-C8-C9 62°   1.61
5          C6-C7-C8-C9 59°   2.79

## F[C@@H]1C=CCC[C@H]1Oc1ccccc1

conformer  shape                                 energy above the lowest (kcal/mol)
1          C6-C7-O8-C9 -161°; C7-O8-C9-C10 0°    0.00
2          C6-C7-O8-C9 -82°; C7-O8-C9-C10 -179°  0.24
3          C6-C7-O8-C9 -137°; C7-O8-C9-C10 -24°  0.81

## F[C@@H]1C=CCC[C@@H]1c1ccc(Cl)cc1

conformer  shape             energy above the lowest (kcal/mol)
1          C6-C7-C8-C9 125°  0.00
2          C6-C7-C8-C9 76°   1.61
3          C6-C7-C8-C9 172°  4.12